## Calculated vibrations of O=C[C@H]1C[C@@H](S)OC1=O, C5H6O3S (isolated molecules, harmonic)

Harmonic vibrations (cm^-1): 78, 97, 111, 218, 252, 310, 336, 370, 486, 609, 652, 664, 706, 784, 807, 873, 939, 986, 1012, 1046, 1071, 1108, 1176, 1212, 1235, 1307, 1339, 1344, 1370, 1411, 1494, 1774, 1843, 2691, 2989, 3085, 3094, 3128, 3154
Zero-point energy: 67.4 kcal/mol
Entropy at 298.15 K (vibrations below 60 cm^-1 counted as 60): 383.8 J/(mol K)
Rotational constants (GHz): 1.825, 1.332, 0.975